# Conformers, calculated (isolated molecules, atoms numbered as in the SMILES, hydrogens last, ±0.004 eV)

## CC(=O)CC(=O)/C=C\CC(=O)O

| conformer | shape | relative energy (eV) |
| --- | --- | --- |
| 1 | C1-C2-C4-C5 85°; C2-C4-C5-O6 -102°; C4-C5-C7-C8 179°; C7-C8-C9-C10 -179°; C8-C9-C10-O11 1° | 0.000 |
| 2 | C1-C2-C4-C5 -84°; C2-C4-C5-O6 97°; C4-C5-C7-C8 152°; C7-C8-C9-C10 94°; C8-C9-C10-O11 103°; hydrogen bond O12-H···O6 1.78 Å | 0.017 |
| 3 | C1-C2-C4-C5 -87°; C2-C4-C5-O6 111°; C4-C5-C7-C8 159°; C7-C8-C9-C10 92°; C8-C9-C10-O11 101°; hydrogen bond O12-H···O6 1.78 Å | 0.017 |
| 4 | C1-C2-C4-C5 -177°; C2-C4-C5-O6 98°; C4-C5-C7-C8 147°; C7-C8-C9-C10 96°; C8-C9-C10-O11 104°; hydrogen bond O12-H···O6 1.78 Å | 0.019 |
| 5 | C1-C2-C4-C5 142°; C2-C4-C5-O6 -107°; C4-C5-C7-C8 152°; C7-C8-C9-C10 95°; C8-C9-C10-O11 103°; hydrogen bond O12-H···O6 1.78 Å | 0.029 |

## C=C/C=C/c1ccc([N+](=O)[O-])cc1

| conformer | shape | relative energy (eV) |
| --- | --- | --- |
| 1 | C1-C2-C3-C4 -180°; C3-C4-C5-C6 0°; C7-C8-N9-O10 1° | 0.000 |
| 2 | C1-C2-C3-C4 32°; C3-C4-C5-C6 13°; C7-C8-N9-O10 0° | 0.137 |

## C=C/C=C\c1ccc([N+](=O)[O-])cc1

| conformer | shape | relative energy (eV) |
| --- | --- | --- |
| 1 | C1-C2-C3-C4 176°; C3-C4-C5-C6 142°; C7-C8-N9-O10 177° | 0.000 |
| 2 | C1-C2-C3-C4 -43°; C3-C4-C5-C6 -43°; C7-C8-N9-O10 -180° | 0.168 |

## C=CC[C@@H]([SiH3])c1ccccc1

| conformer | shape | relative energy (eV) |
| --- | --- | --- |
| 1 | C1-C2-C3-C4 -118°; C2-C3-C4-Si5 174°; C3-C4-C6-C7 127° | 0.000 |
| 2 | C1-C2-C3-C4 118°; C2-C3-C4-Si5 175°; C3-C4-C6-C7 -52° | 0.009 |
| 3 | C1-C2-C3-C4 -121°; C2-C3-C4-Si5 64°; C3-C4-C6-C7 -48° | 0.026 |
| 4 | C1-C2-C3-C4 115°; C2-C3-C4-Si5 68°; C3-C4-C6-C7 132° | 0.037 |
| 5 | C1-C2-C3-C4 113°; C2-C3-C4-Si5 -64°; C3-C4-C6-C7 -80° | 0.062 |